# Geometry and vibrations of O=C(c1nnon1)[C@@H]1CC[C@H]2CCC[C@@H]3CCCC[C@@]32C1, C16H23N3O2 (computed, isolated molecules, Å, at the energy minimum)

Vibrational wavenumbers, cm⁻¹: 27, 46, 63, 89, 127, 137, 166, 175, 198, 205, 209, 265, 279, 309, 334, 344, 364, 388, 401, 428, 440, 481, 496, 504, 525, 565, 588, 608, 636, 656, 669, 700, 746, 772, 802, 811, 829, 862, 865, 876, 883, 910, 932, 939, 958, 969, 976, 988, 1007, 1026, 1033, 1041, 1050, 1064, 1076, 1084, 1090, 1103, 1116, 1125, 1144, 1151, 1163, 1173, 1197, 1208, 1218, 1257, 1259, 1282, 1297, 1299, 1303, 1306, 1318, 1320, 1345, 1354, 1359, 1365, 1370, 1371, 1378, 1386, 1390, 1400, 1402, 1411, 1413, 1416, 1477, 1482, 1489, 1490, 1493, 1499, 1501, 1504, 1509, 1511, 1516, 1552, 1762, 2994, 3001, 3004, 3015, 3020, 3022, 3025, 3028, 3034, 3037, 3041, 3042, 3045, 3063, 3065, 3069, 3074, 3075, 3081, 3087, 3091, 3101, 3104
Zero-point energy: 239.5 kcal/mol
Entropy at 298.15 K (vibrations below 60 cm^-1 counted as 60): 552.7 J/(mol K)
Rotational constants (GHz): 0.534, 0.259, 0.201

44
O=C(c1nnon1)[C@@H]1CC[C@H]2CCC[C@@H]3CCCC[C@@]32C1
O 0.4652 0.0271 -3.6545
C 0.9690 0.5765 -2.7039
C 0.9184 2.0757 -2.6596
N -0.0096 2.8211 -3.3673
N 0.2266 4.0261 -3.1455
O 1.3400 4.0979 -2.2812
N 1.7345 2.8421 -1.9998
C 1.7029 -0.1259 -1.5855
C 1.6392 -1.6403 -1.7417
C 0.2438 -2.1566 -1.4107
C -0.2409 -1.7805 -0.0084
C 0.3887 -2.6048 1.1106
C -0.4514 -2.4580 2.3906
C -1.1000 -1.0667 2.4773
C -0.1735 -0.0382 1.8359
C -0.4822 1.4100 2.2282
C -1.6925 1.9925 1.5121
C -1.4750 1.9159 0.0080
C -1.2732 0.4633 -0.4063
C -0.1076 -0.2614 0.2956
C 1.2598 0.2718 -0.1683
H 2.7385 0.2202 -1.6922
H 1.9126 -1.9298 -2.7556
H 2.3750 -2.0796 -1.0644
H -0.4527 -1.7681 -2.1549
H 0.2218 -3.2439 -1.5083
H -1.3110 -2.0134 0.0136
H 1.4160 -2.2775 1.2895
H 0.4476 -3.6542 0.8173
H -1.2241 -3.2282 2.4120
H 0.1797 -2.6211 3.2659
H -2.0710 -1.0651 1.9768
H -1.2902 -0.8045 3.5194
H 0.8257 -0.2530 2.2313
H 0.3840 2.0374 1.9975
H -0.6144 1.4562 3.3113
H -2.5941 1.4320 1.7758
H -1.8544 3.0234 1.8293
H -0.6058 2.5258 -0.2581
H -2.3258 2.3322 -0.5330
H -2.1947 -0.0765 -0.1660
H -1.1700 0.3809 -1.4906
H 1.3015 1.3530 -0.0424
H 2.0236 -0.1339 0.5000